Calculated bond lengths and angles (gas phase, atoms numbered as in the SMILES, hydrogens last)

CCNC(=O)[C@@H](N)Oc1ccccc1

bond     length (Å)
C1-C2    1.520
C2-N3    1.452
N3-C4    1.343
C4=O5    1.222
C4-C6    1.533
C6-N7    1.444
C6-O8    1.409
O8-C9    1.374
C9:C10   1.393
C10:C11  1.387
C11:C12  1.392
C12:C13  1.388
C13:C14  1.393
C14:C9   1.390

angle        value (degrees)
C1-C2-N3     112.4
C2-N3-C4     121.3
N3-C4-O5     124.3
N3-C4-C6     116.8
O5-C4-C6     118.9
C4-C6-N7     112.8
C4-C6-O8     108.5
N7-C6-O8     110.7
C6-O8-C9     118.2
O8-C9-C10    115.3
O8-C9-C14    124.1
C10-C9-C14   120.6
C9-C10-C11   119.8
C10-C11-C12  120.3

CN(C)[C@@H](N)C(=O)NCC(C)(C)C

bond     length (Å)
C1-N2    1.460
N2-C3    1.455
N2-C4    1.461
C4-N5    1.448
C4-C6    1.538
C6=O7    1.222
C6-N8    1.345
N8-C9    1.446
C9-C10   1.534
C10-C11  1.526
C10-C12  1.525
C10-C13  1.526

angle       value (degrees)
C1-N2-C3    109.7
C1-N2-C4    112.1
C3-N2-C4    110.7
N2-C4-N5    114.8
N2-C4-C6    110.2
N5-C4-C6    109.1
C4-C6-O7    121.4
C4-C6-N8    113.9
O7-C6-N8    124.6
C6-N8-C9    123.2
N8-C9-C10   114.6
C9-C10-C11  110.1
C9-C10-C12  110.2
C9-C10-C13  107.3

CN(C)[C@@H](N)C(=O)NCS

bond    length (Å)
C1-N2   1.461
N2-C3   1.455
N2-C4   1.462
C4-N5   1.448
C4-C6   1.534
C6=O7   1.220
C6-N8   1.353
N8-C9   1.435
C9-S10  1.823

angle      value (degrees)
C1-N2-C3   110.0
C1-N2-C4   111.7
C3-N2-C4   110.6
N2-C4-N5   114.9
N2-C4-C6   108.7
N5-C4-C6   109.6
C4-C6-O7   122.5
C4-C6-N8   114.0
O7-C6-N8   123.4
C6-N8-C9   119.8
N8-C9-S10  114.7

CN(C)[C@@H](N)C(=O)NC[N+](=O)[O-]

bond     length (Å)
C1-N2    1.460
N2-C3    1.456
N2-C4    1.458
C4-N5    1.448
C4-C6    1.529
C6=O7    1.214
C6-N8    1.364
N8-C9    1.402
C9-N10   1.530
N10=O11  1.215
N10-O12  1.218

angle        value (degrees)
C1-N2-C3     110.0
C1-N2-C4     112.0
C3-N2-C4     110.8
N2-C4-N5     115.1
N2-C4-C6     109.9
N5-C4-C6     109.4
C4-C6-O7     122.8
C4-C6-N8     114.1
O7-C6-N8     123.1
C6-N8-C9     120.3
N8-C9-N10    112.5
C9-N10-O11   118.7
C9-N10-O12   114.9
O11-N10-O12  126.4